Effects of one substituent, calculated (gas phase, 298.15 K, ±0.6 kcal/mol)

Bond dissociation enthalpy:

{"substituent": "dimethylamino", "molecule": "C=C(C)CC(N=O)N(C)C", "product": "C=C(C)C[C](N=O)N(C)C + [H]", "bond_dissociation_enthalpy_kcal_per_mol": 65.2}
{"substituent": "phenyl", "molecule": "C=C(C)CC(N=O)c1ccccc1", "product": "C=C(C)C[C](N=O)c1ccccc1 + [H]", "bond_dissociation_enthalpy_kcal_per_mol": 65.5}
{"substituent": "dimethylphosphino", "molecule": "C=C(C)CC(N=O)P(C)C", "product": "C=C(C)C[C](N=O)P(C)C + [H]", "bond_dissociation_enthalpy_kcal_per_mol": 67.2}
{"substituent": "allyl", "molecule": "C=CCC(CC(=C)C)N=O", "product": "C=CC[C](CC(=C)C)N=O + [H]", "bond_dissociation_enthalpy_kcal_per_mol": 67.5}
{"substituent": "acetamido", "molecule": "C=C(C)CC(N=O)NC(C)=O", "product": "C=C(C)C[C](N=O)NC(C)=O + [H]", "bond_dissociation_enthalpy_kcal_per_mol": 71.0}

{"substituent": "isopropyl", "molecule": "CC(C)CCc1cccc(C(=O)O)c1", "product": "CC(C)C[CH]c1cccc(C(=O)O)c1 + [H]", "bond_dissociation_enthalpy_kcal_per_mol": 87.9}
{"substituent": "ethyl", "molecule": "CCCCc1cccc(C(=O)O)c1", "product": "CCC[CH]c1cccc(C(=O)O)c1 + [H]", "bond_dissociation_enthalpy_kcal_per_mol": 88.3}
{"substituent": "methylsulfonyl", "molecule": "CS(=O)(=O)CCc1cccc(C(=O)O)c1", "product": "CS(=O)(=O)C[CH]c1cccc(C(=O)O)c1 + [H]", "bond_dissociation_enthalpy_kcal_per_mol": 88.4}
{"substituent": "fluoro", "molecule": "O=C(O)c1cccc(CCF)c1", "product": "O=C(O)c1cccc([CH]CF)c1 + [H]", "bond_dissociation_enthalpy_kcal_per_mol": 90.0}
{"substituent": "methoxy", "molecule": "COCCc1cccc(C(=O)O)c1", "product": "COC[CH]c1cccc(C(=O)O)c1 + [H]", "bond_dissociation_enthalpy_kcal_per_mol": 90.1}

Deprotonation enthalpy:

{"substituent": "cyano", "molecule": "CC(C#N)NC(=O)c1ccccc1", "product": "CC(C#N)[N-]C(=O)c1ccccc1", "deprotonation_enthalpy_kcal_per_mol": 338.3}
{"substituent": "acetamido", "molecule": "CC(=O)NC(C)NC(=O)c1ccccc1", "product": "CC(=O)NC(C)[N-]C(=O)c1ccccc1", "deprotonation_enthalpy_kcal_per_mol": 344.1}
{"substituent": "ethynyl", "molecule": "C#CC(C)NC(=O)c1ccccc1", "product": "C#CC(C)[N-]C(=O)c1ccccc1", "deprotonation_enthalpy_kcal_per_mol": 347.6}
{"substituent": "aminomethyl", "molecule": "CC(CN)NC(=O)c1ccccc1", "product": "CC(CN)[N-]C(=O)c1ccccc1", "deprotonation_enthalpy_kcal_per_mol": 349.4}
{"substituent": "cyclopropyl", "molecule": "CC(NC(=O)c1ccccc1)C1CC1", "product": "CC([N-]C(=O)c1ccccc1)C1CC1", "deprotonation_enthalpy_kcal_per_mol": 350.4}